# Geometry (calculated, isolated molecules, Å, at the energy minimum)

## CC(=O)NC[C@@H](O)[C@@H](O)[S@@](C)=O, C6H13NO4S

25
CC(=O)NC[C@@H](O)[C@@H](O)[S@@](C)=O C6H13NO4S
H 1.4170 2.8249 -1.5954
H -1.1258 -0.3368 -1.4532
C -1.6762 -2.9941 1.4032
O 3.1619 0.9001 -0.6069
N -1.0886 -0.6466 1.5363
H 2.2352 0.8250 0.9882
H -1.1520 -3.0509 2.3540
C 0.4000 1.0003 0.4456
C -0.9555 0.7207 1.0759
H -0.6243 -0.8986 2.3900
S 2.1682 0.5617 -1.6758
H -2.7235 -3.2456 1.5580
H 2.4939 2.4758 -2.9699
H 0.7656 -0.8938 -0.4861
C 0.6086 0.1425 -0.8040
H -1.7548 0.9234 0.3678
H -1.0687 1.3790 1.9351
O -0.4125 0.2621 -1.7485
O -2.0229 -1.4351 -0.3676
C 1.6471 2.1187 -2.3895
H -1.2588 -3.7192 0.7097
O 1.3727 0.7148 1.4232
H 0.7859 1.9414 -3.0275
H 0.4126 2.0598 0.1635
C -1.6055 -1.6295 0.7737

Rotational constants (GHz): 1.503, 0.486, 0.443

## CC(=O)NC[C@@H](O)[C@H](O)[S@](C)=O, C6H13NO4S

25
CC(=O)NC[C@@H](O)[C@H](O)[S@](C)=O C6H13NO4S
H 1.2138 0.9384 2.3198
C -2.1738 1.4748 -2.0420
O -0.7705 0.4986 1.9550
C 0.4620 -3.2720 0.1831
C -1.3979 1.7636 -0.7863
N -0.1058 1.3749 -0.7824
H -2.7078 2.3753 -2.3331
H 1.5275 -3.3665 0.3799
C 1.0209 -0.8296 1.2085
H 0.2413 0.7870 -1.5243
H -0.1309 -3.5639 1.0482
O 2.3710 -0.9186 0.8887
H 2.4128 -0.8940 -0.0869
H 0.5322 2.5880 0.7578
S 0.0936 -1.5650 -0.2116
H 1.7835 1.5690 0.0425
H -1.2838 1.2258 1.5673
O -1.9178 2.3101 0.1840
H 0.1770 -3.8624 -0.6834
C 0.7458 1.5927 0.3701
H -1.5425 1.1386 -2.8606
C 0.5604 0.5951 1.5080
H 0.7950 -1.4457 2.0799
O 1.0062 -1.2209 -1.3637
H -2.9120 0.7067 -1.8184

Rotational constants (GHz): 1.254, 0.616, 0.524

## CS(=O)(=O)/C=C\c1c(Br)nnc2ncccc12, C10H8BrN3O2S

25
CS(=O)(=O)/C=C\c1c(Br)nnc2ncccc12 C10H8BrN3O2S
S 2.0063 -0.2698 -0.8455
N -3.3755 -1.3379 0.1513
H 2.3609 2.0671 -0.3960
H -2.4299 -0.3321 -2.9177
N -2.4939 -0.9061 2.2126
C 3.6996 -0.5102 -0.4162
Br 0.5573 1.1088 3.7589
C -0.4436 0.6606 1.1417
H 4.2948 0.2993 -0.8295
C -2.3829 -0.4055 -1.8413
H 3.7876 -0.5664 0.6651
C -1.4077 0.2316 -1.1338
H 3.9828 -1.4563 -0.8729
C -2.4049 -0.7090 0.8688
H -4.1204 -1.6950 -1.7071
C -0.6317 0.4015 2.4810
O 1.2301 -1.2849 -0.2016
H -0.6524 0.8236 -1.6304
C -3.3462 -1.1848 -1.1473
O 1.9256 -0.0932 -2.2666
C 1.6577 1.2931 -0.1164
H 0.5664 2.5772 1.0759
N -1.6152 -0.3566 2.9999
C -1.3949 0.0801 0.2764
C 0.6302 1.5649 0.6905

Rotational constants (GHz): 0.389, 0.330, 0.197

## C1C[C@@H]2NCS[C@@H]2N1, C5H10N2S

18
C1C[C@@H]2NCS[C@@H]2N1 C5H10N2S
H -0.4376 -0.6541 1.9351
H -2.0582 -0.6130 -0.4660
H -1.0761 1.3650 0.1896
H 0.0634 1.5514 2.3486
C 0.7603 -0.9322 0.3230
H 1.7851 -1.2957 0.2675
N -0.4609 -0.1764 -1.7307
H 1.6382 1.3614 1.5836
H 0.0300 -0.6427 -2.4831
H -1.9200 -1.6831 -1.8732
C 0.5084 0.2280 -0.7171
N 0.5022 -0.3922 1.6633
H 1.4397 0.4935 -1.2149
C -1.3621 -1.1249 -1.1277
H 0.3199 2.3520 -0.2427
C 0.5881 1.0655 1.5290
S -0.3350 -2.2881 -0.1379
C 0.0146 1.3857 0.1537

Rotational constants (GHz): 2.931, 1.729, 1.272

## C1C[C@@H]2NCS[C@H]2N1, C5H10N2S

18
C1C[C@@H]2NCS[C@H]2N1 C5H10N2S
C -1.3091 0.0420 0.8225
H -0.2987 -0.6553 -1.4620
N 0.2313 -1.7671 0.2673
S 2.0242 -0.1522 -1.2613
H -0.3754 1.8057 -1.1760
C 0.4061 -0.6377 -0.6187
H 2.3111 1.9573 -0.0812
C 1.6234 1.6525 -0.8648
H -2.0864 0.2523 0.0867
H -0.9961 -1.7964 1.9920
C 0.0395 0.5048 0.3134
C -1.0693 -1.4894 0.9508
H 0.1963 -2.6454 -0.2290
H -1.8934 -2.0416 0.4948
H -1.5984 0.4959 1.7665
H 0.7601 0.4639 1.1344
N 0.2563 1.7509 -0.3847
H 1.7786 2.2599 -1.7505

Rotational constants (GHz): 3.195, 1.574, 1.121